Conformers, computed (gas phase, atoms numbered as in the SMILES, hydrogens last, from a machine-learned potential, ±0.1 kcal/mol)

**C[S@](=O)[C@@H](O)C[C@H]1CO1**

| conformer | shape | ΔE (kcal/mol) |
| --- | --- | --- |
| 1 | C1-S2-C4-O5 71°; S2-C4-O5-H14 36°; S2-C4-C6-C7 180°; C4-C6-C7-C8 -144°; hydrogen bond O5-H···O3 2.00 Å | 0.00 |
| 2 | C1-S2-C4-O5 144°; S2-C4-O5-H14 -34°; S2-C4-C6-C7 74°; C4-C6-C7-C8 -145°; hydrogen bond O5-H···O3 1.95 Å | 1.18 |
| 3 | C1-S2-C4-O5 71°; S2-C4-O5-H14 36°; S2-C4-C6-C7 -179°; C4-C6-C7-C8 94°; hydrogen bond O5-H···O3 1.99 Å | 1.30 |
| 4 | C1-S2-C4-O5 77°; S2-C4-O5-H14 29°; S2-C4-C6-C7 -59°; C4-C6-C7-C8 97°; hydrogen bond O5-H···O3 1.92 Å | 1.38 |
| 5 | C1-S2-C4-O5 73°; S2-C4-O5-H14 33°; S2-C4-C6-C7 77°; C4-C6-C7-C8 -148°; hydrogen bond O5-H···O3 1.93 Å | 1.55 |

**C=CC[C@H]1C=C(CC#N)C1**

| conformer | shape | ΔE (kcal/mol) |
| --- | --- | --- |
| 1 | C1-C2-C3-C4 -115°; C2-C3-C4-C5 71°; C5-C6-C7-C8 125° | 0.00 |
| 2 | C1-C2-C3-C4 115°; C2-C3-C4-C5 -172°; C5-C6-C7-C8 -126° | 0.08 |
| 3 | C1-C2-C3-C4 -118°; C2-C3-C4-C5 -170°; C5-C6-C7-C8 126° | 0.26 |
| 4 | C1-C2-C3-C4 117°; C2-C3-C4-C5 70°; C5-C6-C7-C8 125° | 0.29 |
| 5 | C1-C2-C3-C4 -1°; C2-C3-C4-C5 -172°; C5-C6-C7-C8 122° | 0.38 |

**CC[C@H]1CCN(O)C(=O)C1**

| conformer | shape | ΔE (kcal/mol) |
| --- | --- | --- |
| 1 | C1-C2-C3-C4 177°; C5-N6-O7-H21 -159°; hydrogen bond O7-H···O9 1.90 Å | 0.00 |
| 2 | C1-C2-C3-C4 65°; C5-N6-O7-H21 -159°; hydrogen bond O7-H···O9 1.90 Å | 0.06 |
| 3 | C1-C2-C3-C4 58°; C5-N6-O7-H21 160°; hydrogen bond O7-H···O9 1.90 Å | 0.54 |
| 4 | C1-C2-C3-C4 -59°; C5-N6-O7-H21 -160°; hydrogen bond O7-H···O9 1.90 Å | 0.90 |

**CC(C)[C@H](N)C(=O)NC[Si](C)(C)C**

| conformer | shape | ΔE (kcal/mol) |
| --- | --- | --- |
| 1 | C1-C2-C4-N5 -62°; C2-C4-N5-H22 77°; C2-C4-C6-O7 -43°; C4-C6-N8-C9 175°; C6-N8-C9-Si10 -94°; hydrogen bond N8-H···N5 2.12 Å | 0.00 |
| 2 | C1-C2-C4-N5 57°; C2-C4-N5-H22 38°; C2-C4-C6-O7 -70°; C4-C6-N8-C9 -178°; C6-N8-C9-Si10 -102° | 0.72 |
| 3 | C1-C2-C4-N5 62°; C2-C4-N5-H22 -41°; C2-C4-C6-O7 -40°; C4-C6-N8-C9 177°; C6-N8-C9-Si10 -173°; hydrogen bond N8-H···N5 2.12 Å | 0.86 |
| 4 | C1-C2-C4-N5 -167°; C2-C4-N5-H22 45°; C2-C4-C6-O7 -77°; C4-C6-N8-C9 -178°; C6-N8-C9-Si10 -124° | 1.08 |
| 5 | C1-C2-C4-N5 -65°; C2-C4-N5-H22 52°; C2-C4-C6-O7 -92°; C4-C6-N8-C9 178°; C6-N8-C9-Si10 -96° | 1.28 |

**CN[C@H]1C[C@H]2[C@H]1OCN2[C@H](N)SC**

| conformer | shape | ΔE (kcal/mol) |
| --- | --- | --- |
| 1 | C1-N2-C3-C4 -167°; C8-N9-C10-N11 -171°; N9-C10-N11-H26 -176°; N9-C10-S12-C13 61° | 0.00 |
| 2 | C1-N2-C3-C4 -169°; C8-N9-C10-N11 -170°; N9-C10-N11-H26 -53°; N9-C10-S12-C13 -168° | 0.44 |
| 3 | C1-N2-C3-C4 -169°; C8-N9-C10-N11 -61°; N9-C10-N11-H26 -71°; N9-C10-S12-C13 -56° | 0.81 |
| 4 | C1-N2-C3-C4 -171°; C8-N9-C10-N11 -61°; N9-C10-N11-H26 -59°; N9-C10-S12-C13 57° | 1.19 |
| 5 | C1-N2-C3-C4 -169°; C8-N9-C10-N11 -175°; N9-C10-N11-H26 59°; N9-C10-S12-C13 58° | 1.62 |

**CN[C@H]1C[C@H]2[C@@H]1OCN2[C@@H](N)SC**

| conformer | shape | ΔE (kcal/mol) |
| --- | --- | --- |
| 1 | C1-N2-C3-C4 179°; C8-N9-C10-N11 -59°; N9-C10-N11-H26 176°; N9-C10-S12-C13 61° | 0.00 |
| 2 | C1-N2-C3-C4 -173°; C8-N9-C10-N11 62°; N9-C10-N11-H26 179°; N9-C10-S12-C13 -55° | 1.62 |
| 3 | C1-N2-C3-C4 179°; C8-N9-C10-N11 -53°; N9-C10-N11-H26 50°; N9-C10-S12-C13 180° | 2.00 |
| 4 | C1-N2-C3-C4 -171°; C8-N9-C10-N11 55°; N9-C10-N11-H26 60°; N9-C10-S12-C13 -65° | 2.50 |
| 5 | C1-N2-C3-C4 72°; C8-N9-C10-N11 54°; N9-C10-N11-H26 60°; N9-C10-S12-C13 -65° | 2.90 |